Relaxed molecules: calculated positions (bohr); atoms in no particular order

atom x y z
Cl1 -7.107 0.282 1.582
C2 1.515 -0.749 2.279
H3 3.212 -2.143 -2.391
H4 1.131 4.031 0.319
H5 -3.250 0.828 -2.035
H6 3.566 -0.900 2.163
C7 -2.378 0.289 -0.258
H8 0.779 -2.579 2.875
H9 0.444 -1.444 -4.121
C10 0.456 0.026 -0.284
C11 1.162 -1.966 -2.262
C12 1.586 2.573 -1.062
H13 1.065 0.643 3.730
H14 0.380 -3.805 -1.761
C15 -3.859 -0.077 1.735
H16 3.638 2.429 -1.204
H17 -3.200 -0.613 3.586
H18 0.859 3.173 -2.894

Bonds of each atom but hydrogen, with their lengths:
Cl1: C15 3.271
C2: H6 2.060, H8 2.061, C10 2.879, H13 2.060
C7: H5 2.051, C10 2.846, C15 2.510
C10: C2 2.879, C7 2.846, C11 2.895, C12 2.893
C11: H3 2.062, H9 2.060, C10 2.895, H14 2.060
C12: H4 2.059, C10 2.893, H16 2.062, H18 2.060
C15: Cl1 3.271, C7 2.510, H17 2.037

Double bond: C7=C15

C7=C15 E: C10 and Cl1 on opposite sides

SMILES: CC(C)(C)/C=C/Cl

Atoms in the order of the SMILES: C2, C10, C12, C11, C7, C15, Cl1

atom x y z
C1 -0.893 0.041 -1.049
O2 -2.340 4.979 -1.864
H3 5.340 -0.065 2.158
H4 1.431 -3.437 -2.677
O5 -2.782 -3.395 1.153
C6 -3.000 3.934 0.058
H7 2.922 -2.408 2.032
N8 -2.219 1.567 0.729
S9 2.509 0.802 -1.135
C10 3.326 -0.393 1.929
O11 0.068 -4.357 -1.781
H12 -3.137 0.605 2.099
O13 3.534 -1.040 -3.028
H14 -1.473 0.458 -2.987
H15 2.274 0.661 3.348
H16 -4.255 4.800 1.462
C17 -1.302 -2.750 -0.449

Bonds of each atom but hydrogen, with their lengths:
C1: N8 2.692, S9 3.487, H14 2.065, C17 2.884
O2: C6 2.285
O5: C17 2.274
C6: O2 2.285, N8 2.581, H16 2.073
N8: C1 2.692, C6 2.581, H12 1.909
S9: C1 3.487, C10 3.389, O13 2.833
C10: H3 2.053, H7 2.058, S9 3.389, H15 2.057
O11: H4 1.873, C17 2.497
O13: S9 2.833
C17: C1 2.884, O5 2.274, O11 2.497

Double bonds: O2=C6, O5=C17, S9=O13

C1 [C@H]: H14, N8, C17 anticlockwise seen from S9

SMILES: C[S@@](=O)[C@H](NC=O)C(=O)O

Atoms in the order of the SMILES: C10, S9, O13, C1, N8, C6, O2, C17, O5, O11

atom x y z
H1 -3.742 1.361 1.376
H2 2.830 -3.941 0.339
O3 -1.542 -2.719 1.308
F4 4.111 -0.900 -1.261
N5 -0.213 1.081 -0.309
N6 2.128 -2.627 -0.865
O7 -2.457 4.721 0.003
H8 1.200 1.984 -1.211
C9 -0.012 -1.449 0.201
C10 -2.304 2.492 0.417

Bonds of each atom but hydrogen, with their lengths:
O3: C9 2.276
F4: N6 2.659
N5: H8 1.904, C9 2.589, C10 2.625
N6: H2 1.915, F4 2.659, C9 2.665
O7: C10 2.272
C9: O3 2.276, N5 2.589, N6 2.665
C10: H1 2.066, N5 2.625, O7 2.272

Double bonds: O3=C9, O7=C10

SMILES: O=CNC(=O)NF

Atoms in the order of the SMILES: O7, C10, N5, C9, O3, N6, F4

atom x y z
H1 2.878 -1.217 3.675
H2 1.208 3.762 -3.801
H3 -1.390 5.121 1.198
C4 1.292 1.765 -0.135
H5 -3.653 -2.049 -2.667
C6 -0.757 0.330 -4.138
H7 3.309 1.322 0.013
C8 -1.613 -2.115 -2.995
H9 -1.241 0.696 -6.093
H10 0.613 2.364 5.195
O11 0.137 0.694 5.739
H12 0.045 -2.829 4.356
S13 1.111 4.834 1.453
C14 0.817 -1.005 3.793
H15 -1.301 -3.649 -4.338
H16 1.711 -3.210 -0.931
H17 -1.129 -4.225 0.461
C18 -0.215 -0.323 1.187
C19 0.584 2.049 -2.872
C20 -0.238 -2.650 -0.526
H21 -2.165 0.330 1.428

Bonds of each atom but hydrogen, with their lengths:
C4: H7 2.070, S13 3.460, C18 2.895, C19 2.841
C6: C8 2.831, H9 2.047, C19 2.521
C8: H5 2.067, C6 2.831, H15 2.063, C20 2.876
O11: H10 1.820, C14 2.671
S13: H3 2.530, C4 3.460
C14: H1 2.075, O11 2.671, H12 2.059, C18 2.885
C18: C4 2.895, C14 2.885, C20 2.890, H21 2.071
C19: H2 2.046, C4 2.841, C6 2.521
C20: C8 2.876, H16 2.068, H17 2.061, C18 2.890

Double bond: C6=C19

SMILES: OC[C@@H]1CCC=C[C@H]1S

Atoms in the order of the SMILES: O11, C14, C18, C20, C8, C6, C19, C4, S13